Bond dissociation enthalpies, computed (gas phase, 298.15 K, ±0.4 kcal/mol)

COCCC(N)=O

bond: radicals formed; bond dissociation enthalpy (kcal/mol)
C-O: [CH3] + NC(=O)CC[O]; 84.7
C-O: C[O] + [CH2]CC(N)=O; 87.5
C-C: [CH2]OC + [CH2]C(N)=O; 85.0
C-C: [CH2]COC + N[C]=O; 89.5
C-N: COCC[C]=O + [NH2]; 100.5
C-H: [CH2]OCCC(N)=O + [H]; 97.0
C-H: CO[CH]CC(N)=O + [H]; 95.6
C-H: COC[CH]C(N)=O + [H]; 97.1
N-H: COCCC([NH])=O + [H]; 113.3

COCCC1CC1

C-O: [CH3] + [O]CCC1CC1; 83.8
C-O: C[O] + [CH2]CC1CC1; 86.0
C-C: [CH2]OC + [CH2]C1CC1; 83.9
C-C: [CH2]COC + [CH]1CC1; 99.2
C-H: [CH2]OCCC1CC1 + [H]; 96.1
C-H: CO[CH]CC1CC1 + [H]; 95.5
C-H: COC[CH]C1CC1 + [H]; 98.0
C-H: COCC[C]1CC1 + [H]; 106.4
C-H: COCCC1[CH]C1 + [H]; 108.8

COCCCC(C)(C)C

C-O: [CH3] + CC(C)(C)CCC[O]; 83.5
C-O: C[O] + [CH2]CCC(C)(C)C; 86.0
C-C: [CH2]OC + [CH2]CC(C)(C)C; 85.9
C-C: [CH2]COC + [CH2]C(C)(C)C; 89.6
C-C: [CH2]CCOC + C[C](C)C; 85.9
C-C: COCCC[C](C)C + [CH3]; 86.9
C-H: [CH2]OCCCC(C)(C)C + [H]; 96.1
C-H: CO[CH]CCC(C)(C)C + [H]; 95.3
C-H: COC[CH]CC(C)(C)C + [H]; 99.2
C-H: COCC[CH]C(C)(C)C + [H]; 99.5
C-H: [CH2]C(C)(C)CCCOC + [H]; 102.2

COCCCC(C)=O

C-O: [CH3] + CC(=O)CCC[O]; 83.3
C-O: C[O] + [CH2]CCC(C)=O; 86.8
C-C: [CH2]OC + [CH2]CC(C)=O; 87.4
C-C: [CH2]COC + [CH2]C(C)=O; 85.6
C-C: [CH2]CCOC + C[C]=O; 84.7
C-C: COCCC[C]=O + [CH3]; 84.6
C-H: [CH2]OCCCC(C)=O + [H]; 96.1
C-H: CO[CH]CCC(C)=O + [H]; 95.5
C-H: COC[CH]CC(C)=O + [H]; 101.0
C-H: COCC[CH]C(C)=O + [H]; 92.5
C-H: [CH2]C(=O)CCCOC + [H]; 96.4